Calculated heats of reaction (gas phase, 298.15 K, ±0.6 kcal/mol)

reaction: type | reaction enthalpy (kcal/mol) | Gibbs energy of reaction (kcal/mol)
OC1CCCC(Br)N1 + ammonia (N) ⇌ NC1CCCC(O)N1 + hydrogen bromide (Br): exchange of bromine for amino | 7.1 | 7.5
OC1CCCC(Br)N1 + hydrogen chloride (Cl) ⇌ OC1CCCC(Cl)N1 + hydrogen bromide (Br): exchange of bromine for chlorine | 2.5 | 2.5
OC1CCCC(Br)N1 + chlorine (ClCl) ⇌ OC1CCCC(Cl)(Br)N1 + hydrogen chloride (Cl): chlorination of a saturated carbon | -25.8 | -25.2
OC1CCCC(Br)N1 ⇌ O=C1CCCC(Br)N1 + hydrogen ([H][H]): loss of hydrogen from the alcohol | 5.8 | -3.5
C#Cc1cncc(O)n1 + nitric acid (O[N+](=O)[O-]) ⇌ C#Cc1cnc([N+](=O)[O-])c(O)n1 + water (O): nitration of the aromatic ring with nitric acid | -25.9 | -24.3
C#Cc1cncc(O)n1 + nitric acid (O[N+](=O)[O-]) ⇌ C#Cc1nc(O)cnc1[N+](=O)[O-] + water (O): nitration of the aromatic ring with nitric acid | -22.2 | -21.2
C#Cc1cncc(O)n1 + hydrogen ([H][H]) ⇌ C=Cc1cncc(O)n1: hydrogenation of the C#C bond to C=C | -44.6 | -35.6
C#Cc1cncc(O)n1 + chlorine (ClCl) ⇌ C#Cc1cnc(Cl)c(O)n1 + hydrogen chloride (Cl): chlorination of the aromatic ring | -28.5 | -28.0
C=CCC(N)=NO + 1,3-butadiene (C=CC=C) ⇌ NC(CC1CC=CCC1)=NO: Diels-Alder reaction with 1,3-butadiene | -39.4 | -24.6
C=CCC(N)=NO + bromine (BrBr) ⇌ NC(CC(Br)CBr)=NO: addition of bromine to the C=C bond | -28.6 | -16.6
C=CCC(N)=NO + hydrogen ([H][H]) ⇌ C=CCC(N)NO: hydrogenation of the C=N bond | -4.9 | 3.9
C=CCC(N)=NO + hydrogen chloride (Cl) ⇌ NC(CCCCl)=NO: addition of hydrogen chloride to the C=C bond | -15.2 | -4.0
CC(C)(CO)CS ⇌ CC(C)(C=O)CS + hydrogen ([H][H]): loss of hydrogen from the alcohol | 17.5 | 8.8
CC(C)(CO)CS + methane (C) ⇌ CC(C)CS + ethanol (CCO): exchange of groups with methane | 5.9 | 3.2
CC(C)(CO)CS + chlorine (ClCl) ⇌ CC(CO)(CS)CCl + hydrogen chloride (Cl): chlorination of a saturated carbon | -28.8 | -27.7
CC(C)(CO)CS + chlorine (ClCl) ⇌ CC(C)(CS)C(O)Cl + hydrogen chloride (Cl): chlorination of a saturated carbon | -34.3 | -32.7